Proton affinities (computed, gas phase, 298.15 K, ±3 kJ/mol):

**COC(=O)C(C=O)NC(=O)c1ccccc1**

ion formed: atom; proton affinity (kJ/mol)
COC(=O)C(C=O)NC(=[OH+])c1ccccc1: O; 911.5

**COC(=O)C(CN)NC(=O)c1ccccc1**

COC(=O)C(C[NH3+])NC(=O)c1ccccc1: N; 983.5
COC(=O)C(CN)NC(=[OH+])c1ccccc1: O; 931.7